**Calculated electron affinities of radicals (isolated molecules, 298.15 K, machine-learned potential, ±0.7 kcal/mol)**

radical: anion, electron affinity (kcal/mol)
CC(=O)N[C]1CC(Cc2ccccc2)CCC1=O: CC(=O)N[C-]1CC(Cc2ccccc2)CCC1=O, 40.2
[CH2]C(=O)NC1CC(Cc2ccccc2)CCC1=O: [CH2-]C(=O)NC1CC(Cc2ccccc2)CCC1=O, 41.1
CC(=O)NC1CC(Cc2ccccc2)C[CH]C1=O: CC(=O)NC1CC(Cc2ccccc2)C[CH-]C1=O, 50.6
COC(=O)c1cncn1C(=O)N(C(N)=O)c1cc(C)cc([NH])c1: COC(=O)c1cncn1C(=O)N(C(N)=O)c1cc(C)cc([NH-])c1, 51.4
CC(=O)[N]C1CC(Cc2ccccc2)CCC1=O: CC(=O)[N-]C1CC(Cc2ccccc2)CCC1=O, 66.3
COC(=O)c1cncn1C(=O)N(C([NH])=O)c1cc(C)cc(N)c1: COC(=O)c1cncn1C(=O)N(C([NH-])=O)c1cc(C)cc(N)c1, 82.4
COC(=O)c1ccc([N]S(=O)(=O)c2ncc[nH]2)cn1: COC(=O)c1ccc([N-]S(=O)(=O)c2ncc[nH]2)cn1, 86.8
COC(=O)c1ccc(NS(=O)(=O)C2=NC=C[N]2)cn1: COC(=O)c1ccc(NS(=O)(=O)c2ncc[n-]2)cn1, 90.6